Computed geometry (gas phase, Å, at the energy minimum):

40
C16H19N3O2
H -0.7082 2.8914 -0.4420
H 0.0340 -0.7012 -2.7336
H 0.9020 4.2474 0.8346
C -2.9596 -1.8491 0.4459
H 2.2503 3.5263 -0.0248
C 1.7376 0.8854 0.7235
C -1.3233 -1.2751 -1.2207
C -3.3347 -2.4634 1.6624
H -0.2421 0.5216 0.0761
C 0.7189 1.6500 -1.4573
H -0.3374 -3.7737 2.5515
C -3.5058 -0.6392 -1.3925
C -1.6207 -1.9336 0.0045
H -2.6811 -3.6086 3.3315
C 0.7479 0.5626 -0.3951
H 2.9849 -0.5611 -1.0359
H 0.3221 3.7675 -1.5579
C 1.3117 2.2027 1.3755
H 2.0160 2.4507 2.1657
H 0.0032 1.3940 -2.2394
H -4.2466 -0.1150 -1.9814
N -2.2458 -0.6379 -1.9072
H 1.6733 0.0775 1.4595
N 3.6319 0.0873 -0.6229
H 0.3282 2.0609 1.8319
C 0.3196 2.9757 -0.8085
H 1.7067 1.7327 -1.9181
C -2.3976 -3.1399 2.3997
O 3.9843 1.7304 0.8760
H 4.6105 0.0689 -0.8433
H 0.3564 -2.6940 0.4505
N -3.9089 -1.1868 -0.2766
C 0.0702 -1.2629 -1.8002
C -1.0589 -3.2331 1.9557
C -0.6703 -2.6408 0.7811
C 3.2182 0.9569 0.3280
O 1.0422 -0.7438 -0.9077
H -4.3645 -2.3800 1.9774
H 0.3912 -2.2822 -2.0170
C 1.2438 3.3316 0.3510

Structure: NC(=O)[C@H]1CCCC[C@H]1OCc1ncnc2ccccc12

37
C12H22N2O
C 1.4209 2.7033 -0.0293
C -0.3481 0.7057 -1.2461
H -2.5058 -1.8782 -1.9789
H 1.9985 0.2017 1.8614
C -0.6379 2.2068 -1.3326
C -1.0615 -1.8425 1.2006
H 0.7672 -2.9213 0.9917
O 0.7170 -2.2084 3.4922
H 0.8382 2.9560 0.8612
H 1.2399 2.8679 -2.1595
C -1.8021 -2.3540 -0.0325
H -1.3895 -0.8249 1.4272
C -1.6901 -0.0415 -1.2325
H -2.2444 0.2520 -0.3352
C 1.0583 -1.0419 0.0067
H -1.3598 -2.4465 2.0570
H -1.5228 -3.3956 -0.2115
C 1.0027 -1.5219 2.5248
H 2.3515 3.2681 0.0212
H 0.3717 4.1177 -1.2768
H -0.0240 0.6308 0.8591
N 1.7421 1.2812 0.0478
H 0.2023 0.4073 -2.1490
H -0.7778 -1.8834 -1.8992
H 0.8605 -1.5340 -0.9418
N 1.7941 -0.4250 2.6292
H 2.3758 1.0443 -0.7091
H -1.2003 2.4132 -2.2452
C 0.4680 -1.8797 1.1381
H 2.1452 -1.0308 0.1140
H -2.8625 -2.3691 0.2307
C -1.6670 -1.5730 -1.3509
C 0.5595 0.4112 -0.0426
C 0.6233 3.0556 -1.2754
H 2.1102 -0.1903 3.5527
H -1.2889 2.4823 -0.4952
H -2.2644 0.3568 -2.0721

Structure: NC(=O)[C@H]1CCCC[C@H]2CCCN[C@@H]2C1

25
C8H15NO
C -0.3995 0.4909 0.8464
H 1.9296 -1.9383 -1.4883
H -1.4977 1.8170 -0.4177
O 0.7968 2.3369 1.8050
H 1.6681 -0.0388 0.5426
H -1.7748 0.9626 3.0032
H 1.3872 0.3049 -1.9073
H -1.3176 -0.0459 1.1096
H 0.2368 1.8642 -0.6552
H -1.5198 -0.4754 -1.5504
H 0.3485 -2.5329 -1.9308
H 0.9642 -2.6377 0.5285
H -0.6124 -2.0041 0.1475
C 0.7511 -0.5244 0.8816
H 0.5911 -0.5760 -3.1835
C 0.5758 -0.3990 -2.1069
C 0.4563 -1.7873 0.0710
H -0.8404 2.2560 3.6731
C -0.6067 1.1887 -0.4981
H -1.0828 0.8904 -2.5479
N -0.9649 1.5491 2.9716
H 0.9181 -0.8014 1.9248
C -0.1284 1.5522 1.8978
C -0.7403 0.2748 -1.7144
C 0.8618 -1.7265 -1.4023

Structure: NC(=O)C1CCCCCC1

25
C8H14ClNO
N -2.0424 -0.0552 -2.4558
C 1.4250 1.2625 0.2642
C -1.1636 -0.4860 0.2764
O -0.2938 -1.3219 -3.1177
H -1.3431 -1.1433 2.2943
H -1.9927 -1.1411 0.0154
H -2.4319 -0.0983 -3.3799
H -2.4107 0.6060 -1.7953
C 0.5593 -0.1602 2.1961
C -0.5432 -1.0009 1.5663
C -0.1857 -0.4381 -0.8992
C -0.8394 -0.6554 -2.2585
C 1.7441 0.1765 1.2911
H 2.3499 1.7562 -0.0366
H 2.5557 0.5355 1.9257
H -0.1516 -1.9947 1.3287
Cl -1.9674 1.1128 0.5643
H 1.4511 0.5580 -1.7799
H 0.1230 1.6315 -1.4065
C 0.7135 0.8017 -1.0143
H 0.8203 2.0231 0.7606
H 0.1308 0.7738 2.5669
H 0.4560 -1.3126 -0.7778
H 0.9169 -0.7043 3.0722
H 2.1201 -0.7257 0.7996

Structure: NC(=O)[C@H]1CCCCC[C@H]1Cl

25
C8H14ClNO
C -0.0499 -1.8647 0.4563
C -1.2409 0.4526 -1.4007
C -0.3571 1.3373 -0.5361
H -1.0813 -1.1610 -2.7989
H 1.3904 0.2302 0.0038
H -1.2591 -0.2963 1.3682
H -0.3503 -2.6786 1.1189
H -2.1474 0.2361 -0.8292
H 2.5669 2.4534 2.4134
N 2.2598 1.7207 1.7980
H 2.9098 1.3788 1.1160
C 0.9240 1.6463 1.5506
H 0.4447 -0.7284 -2.0707
H -0.9636 2.0857 -0.0314
C -0.6187 -0.8662 -1.8564
H -1.8966 -2.0545 -0.6242
C -0.8276 -1.9949 -0.8488
C -0.2082 -0.5425 1.2050
O 0.1049 2.2952 2.1720
Cl 0.7618 2.2925 -1.5911
C 0.5041 0.6267 0.5033
H -1.5543 1.0476 -2.2574
H 1.0152 -2.0131 0.2544
H 0.2316 -0.6570 2.1971
H -0.5581 -2.9459 -1.3121

Structure: NC(=O)[C@H]1CCCCC[C@@H]1Cl